# Bond dissociation enthalpies (computed, gas phase, 298.15 K, some bonds left out, from a machine-learned potential, ±0.4 kcal/mol)

## C[N+]([O-])=CCC#N

{"bond": "C-C", "radicals_formed": "[CH]=[N+](C)[O-] + [CH2]C#N", "bond_dissociation_enthalpy_kcal_per_mol": 97.8}
{"bond": "C-C", "radicals_formed": "[CH2]C=[N+](C)[O-] + [C]#N", "bond_dissociation_enthalpy_kcal_per_mol": 93.3}
{"bond": "C-H", "radicals_formed": "[CH2][N+]([O-])=CCC#N + [H]", "bond_dissociation_enthalpy_kcal_per_mol": 94.3}
{"bond": "C-H", "radicals_formed": "C[N+]([O-])=[C]CC#N + [H]", "bond_dissociation_enthalpy_kcal_per_mol": 114.8}
{"bond": "C-H", "radicals_formed": "C[N+]([O-])=C[CH]C#N + [H]", "bond_dissociation_enthalpy_kcal_per_mol": 71.4}

## Cc1noc(S)n1

{"bond": "C-C", "radicals_formed": "[CH3] + Sc1n[c]no1", "bond_dissociation_enthalpy_kcal_per_mol": 113.7}
{"bond": "C-S", "radicals_formed": "Cc1n[c]on1 + [SH]", "bond_dissociation_enthalpy_kcal_per_mol": 94.2}
{"bond": "C-H", "radicals_formed": "[CH2]c1noc(S)n1 + [H]", "bond_dissociation_enthalpy_kcal_per_mol": 94.3}
{"bond": "S-H", "radicals_formed": "Cc1noc([S])n1 + [H]", "bond_dissociation_enthalpy_kcal_per_mol": 86.1}

## C=C(C)NC(=O)O

{"bond": "C-C", "radicals_formed": "C=[C]NC(=O)O + [CH3]", "bond_dissociation_enthalpy_kcal_per_mol": 101.9}
{"bond": "C-N", "radicals_formed": "C=[C]C + [NH]C(=O)O", "bond_dissociation_enthalpy_kcal_per_mol": 108.3}
{"bond": "C-N", "radicals_formed": "C=C(C)[NH] + O=[C]O", "bond_dissociation_enthalpy_kcal_per_mol": 87.2}
{"bond": "C-O", "radicals_formed": "C=C(C)N[C]=O + [OH]", "bond_dissociation_enthalpy_kcal_per_mol": 108.2}
{"bond": "C-H", "radicals_formed": "[CH]=C(C)NC(=O)O + [H]", "bond_dissociation_enthalpy_kcal_per_mol": 113.7}
{"bond": "C-H", "radicals_formed": "[CH2]C(=C)NC(=O)O + [H]", "bond_dissociation_enthalpy_kcal_per_mol": 89.7}
{"bond": "N-H", "radicals_formed": "C=C(C)[N]C(=O)O + [H]", "bond_dissociation_enthalpy_kcal_per_mol": 97.1}
{"bond": "O-H", "radicals_formed": "C=C(C)NC([O])=O + [H]", "bond_dissociation_enthalpy_kcal_per_mol": 110.3}

## CSSCCC(C)=O

{"bond": "C-S", "radicals_formed": "[CH3] + CC(=O)CCS[S]", "bond_dissociation_enthalpy_kcal_per_mol": 59.4}
{"bond": "S-S", "radicals_formed": "C[S] + CC(=O)CC[S]", "bond_dissociation_enthalpy_kcal_per_mol": 66.2}
{"bond": "C-S", "radicals_formed": "CS[S] + [CH2]CC(C)=O", "bond_dissociation_enthalpy_kcal_per_mol": 60.5}
{"bond": "C-C", "radicals_formed": "[CH2]SSC + [CH2]C(C)=O", "bond_dissociation_enthalpy_kcal_per_mol": 80.2}
{"bond": "C-C", "radicals_formed": "[CH2]CSSC + C[C]=O", "bond_dissociation_enthalpy_kcal_per_mol": 84.0}
{"bond": "C-C", "radicals_formed": "CSSCC[C]=O + [CH3]", "bond_dissociation_enthalpy_kcal_per_mol": 85.9}
{"bond": "C-H", "radicals_formed": "[CH2]SSCCC(C)=O + [H]", "bond_dissociation_enthalpy_kcal_per_mol": 96.4}
{"bond": "C-H", "radicals_formed": "CSS[CH]CC(C)=O + [H]", "bond_dissociation_enthalpy_kcal_per_mol": 94.5}
{"bond": "C-H", "radicals_formed": "CSSC[CH]C(C)=O + [H]", "bond_dissociation_enthalpy_kcal_per_mol": 91.2}
{"bond": "C-H", "radicals_formed": "[CH2]C(=O)CCSSC + [H]", "bond_dissociation_enthalpy_kcal_per_mol": 96.7}

## CN(CS)C(=O)CC=O

{"bond": "C-N", "radicals_formed": "[CH3] + O=CCC(=O)[N]CS", "bond_dissociation_enthalpy_kcal_per_mol": 90.6}
{"bond": "C-N", "radicals_formed": "C[N]C(=O)CC=O + [CH2]S", "bond_dissociation_enthalpy_kcal_per_mol": 85.8}
{"bond": "C-S", "radicals_formed": "[CH2]N(C)C(=O)CC=O + [SH]", "bond_dissociation_enthalpy_kcal_per_mol": 68.5}
{"bond": "C-N", "radicals_formed": "C[N]CS + O=[C]CC=O", "bond_dissociation_enthalpy_kcal_per_mol": 92.9}
{"bond": "C-C", "radicals_formed": "CN([C]=O)CS + [CH2]C=O", "bond_dissociation_enthalpy_kcal_per_mol": 78.5}
{"bond": "C-C", "radicals_formed": "[CH2]C(=O)N(C)CS + [CH]=O", "bond_dissociation_enthalpy_kcal_per_mol": 79.0}
{"bond": "C-H", "radicals_formed": "[CH2]N(CS)C(=O)CC=O + [H]", "bond_dissociation_enthalpy_kcal_per_mol": 93.9}
{"bond": "S-H", "radicals_formed": "CN(C[S])C(=O)CC=O + [H]", "bond_dissociation_enthalpy_kcal_per_mol": 88.4}
{"bond": "C-H", "radicals_formed": "CN(CS)C(=O)[CH]C=O + [H]", "bond_dissociation_enthalpy_kcal_per_mol": 91.2}
{"bond": "C-H", "radicals_formed": "CN(CS)C(=O)C[C]=O + [H]", "bond_dissociation_enthalpy_kcal_per_mol": 90.0}

## [N-]=[N+]=NC=CCN

{"bond": "C-N", "radicals_formed": "[N]=[N+]=[N-] + [CH]=CCN", "bond_dissociation_enthalpy_kcal_per_mol": 86.2}
{"bond": "C-C", "radicals_formed": "[CH]=CN=[N+]=[N-] + [CH2]N", "bond_dissociation_enthalpy_kcal_per_mol": 95.1}
{"bond": "C-N", "radicals_formed": "[CH2]C=CN=[N+]=[N-] + [NH2]", "bond_dissociation_enthalpy_kcal_per_mol": 67.7}
{"bond": "C-H", "radicals_formed": "[N-]=[N+]=N[C]=CCN + [H]", "bond_dissociation_enthalpy_kcal_per_mol": 108.0}
{"bond": "C-H", "radicals_formed": "[N-]=[N+]=NC=[C]CN + [H]", "bond_dissociation_enthalpy_kcal_per_mol": 110.8}
{"bond": "C-H", "radicals_formed": "[N-]=[N+]=NC=C[CH]N + [H]", "bond_dissociation_enthalpy_kcal_per_mol": 75.4}
{"bond": "N-H", "radicals_formed": "[N-]=[N+]=NC=CC[NH] + [H]", "bond_dissociation_enthalpy_kcal_per_mol": 99.9}

## COCC(F)(F)F

{"bond": "C-O", "radicals_formed": "[CH3] + [O]CC(F)(F)F", "bond_dissociation_enthalpy_kcal_per_mol": 84.5}
{"bond": "C-O", "radicals_formed": "C[O] + [CH2]C(F)(F)F", "bond_dissociation_enthalpy_kcal_per_mol": 85.0}
{"bond": "C-C", "radicals_formed": "[CH2]OC + F[C](F)F", "bond_dissociation_enthalpy_kcal_per_mol": 94.3}
{"bond": "C-F", "radicals_formed": "COC[C](F)F + [F]", "bond_dissociation_enthalpy_kcal_per_mol": 127.1}
{"bond": "C-H", "radicals_formed": "[CH2]OCC(F)(F)F + [H]", "bond_dissociation_enthalpy_kcal_per_mol": 97.4}
{"bond": "C-H", "radicals_formed": "CO[CH]C(F)(F)F + [H]", "bond_dissociation_enthalpy_kcal_per_mol": 95.9}

## CC=CC1CCC1

{"bond": "C-C", "radicals_formed": "[CH3] + [CH]=CC1CCC1", "bond_dissociation_enthalpy_kcal_per_mol": 101.6}
{"bond": "C-C", "radicals_formed": "[CH]=CC + [CH]1CCC1", "bond_dissociation_enthalpy_kcal_per_mol": 102.1}
{"bond": "C-H", "radicals_formed": "[CH2]C=CC1CCC1 + [H]", "bond_dissociation_enthalpy_kcal_per_mol": 86.8}
{"bond": "C-H", "radicals_formed": "C[C]=CC1CCC1 + [H]", "bond_dissociation_enthalpy_kcal_per_mol": 108.2}
{"bond": "C-H", "radicals_formed": "CC=[C]C1CCC1 + [H]", "bond_dissociation_enthalpy_kcal_per_mol": 108.6}
{"bond": "C-H", "radicals_formed": "CC=C[C]1CCC1 + [H]", "bond_dissociation_enthalpy_kcal_per_mol": 84.8}
{"bond": "C-H", "radicals_formed": "CC=CC1[CH]CC1 + [H]", "bond_dissociation_enthalpy_kcal_per_mol": 100.6}
{"bond": "C-H", "radicals_formed": "CC=CC1C[CH]C1 + [H]", "bond_dissociation_enthalpy_kcal_per_mol": 100.3}